# Calculated bond strengths (isolated molecules, 298.15 K, ±0.018 eV)

## O=C(CO)CCO

bond	radicals formed	bond dissociation enthalpy (eV)
C-H	O=C([CH]O)CCO + hydrogen atom, [H]	3.499
C-C	[CH2]C(=O)CO + [CH2]O	3.586
C-C	O=[C]CCO + [CH2]O	3.604
C-C	O=[C]CO + [CH2]CO	3.844
C-O	[CH2]C(=O)CCO + hydroxyl radical, [OH]	3.885
C-H	O=C(CO)C[CH]O + hydrogen atom, [H]	4.106
C-H	O=C([CH]CO)CO + hydrogen atom, [H]	4.108
C-O	[CH2]CC(=O)CO + hydroxyl radical, [OH]	4.159
O-H	[O]CCC(=O)CO + hydrogen atom, [H]	4.657
O-H	[O]CC(=O)CCO + hydrogen atom, [H]	4.678

## O=C(CO)CF

bond	radicals formed	bond dissociation enthalpy (eV)
C-H	O=C([CH]O)CF + hydrogen atom, [H]	3.460
C-C	O=[C]CF + [CH2]O	3.615
C-C	O=[C]CO + [CH2]F	3.701
C-O	[CH2]C(=O)CF + hydroxyl radical, [OH]	3.842
C-H	O=C([CH]F)CO + hydrogen atom, [H]	3.954
C-F	[CH2]C(=O)CO + fluorine atom, [F]	4.492
O-H	[O]CC(=O)CF + hydrogen atom, [H]	4.744

## O=C(CO)CO

bond	radicals formed	bond dissociation enthalpy (eV)
C-H	O=C([CH]O)CO + hydrogen atom, [H]	3.504
C-C	O=[C]CO + [CH2]O	3.634
C-O	[CH2]C(=O)CO + hydroxyl radical, [OH]	3.841
O-H	[O]CC(=O)CO + hydrogen atom, [H]	4.674

## O=C(CO)C[SiH3]

bond	radicals formed	bond dissociation enthalpy (eV)
C-H	O=C([CH]O)C[SiH3] + hydrogen atom, [H]	3.526
C-Si	[CH2]C(=O)CO + [SiH3]	3.566
C-C	O=[C]C[SiH3] + [CH2]O	3.578
C-C	O=[C]CO + [CH2][SiH3]	3.727
C-O	[CH2]C(=O)C[SiH3] + hydroxyl radical, [OH]	3.930
Si-H	O=C(CO)C[SiH2] + hydrogen atom, [H]	4.003
C-H	O=C([CH][SiH3])CO + hydrogen atom, [H]	4.106
O-H	[O]CC(=O)C[SiH3] + hydrogen atom, [H]	4.676